Calculated enthalpies of isomers (isolated molecules, 298.15 K)

C8H11ClO2 (±0.009 eV):

isomer: ΔH relative to the lowest isomer listed (eV)
C=CO[C@@H](Cl)/C=C\CC(C)=O: 0.057
C=CO[C@@H](Cl)/C=C/CC(C)=O: 0.000

C10H18N2O (±0.02 eV):

CN(C)N1CC[C@@H](C2CC2)CC1=O: 2.743
CO/C(CCC#N)=N/CC(C)(C)C: 1.647
CC(=O)NC1CCN(C2CC2)CC1: 1.612
CC(=O)CC[C@@](N)(C#N)C(C)(C)C: 1.140
CC(=O)N[C@@H]1CNC[C@@H]2CCC[C@@H]21: 0.621
NC(=O)N1CCC[C@@H]2CCCC[C@@H]21: 0.000